**Conformers (computed, isolated molecules, atoms numbered as in the SMILES, hydrogens last, machine-learned potential, ±0.1 kcal/mol)**

**CC#CCC(=O)C[C@H](O)NC(C)=O**

| conformer | shape | relative energy (kcal/mol) |
| --- | --- | --- |
| 1 | C3-C4-C5-O6 -140°; C4-C5-C7-C8 156°; C5-C7-C8-O9 179°; C7-C8-O9-H22 -176°; C7-C8-N10-C11 175°; hydrogen bond O9-H···O13 1.95 Å; hydrogen bond N10-H···O6 2.11 Å | 0.00 |
| 2 | C3-C4-C5-O6 -126°; C4-C5-C7-C8 -125°; C5-C7-C8-O9 -66°; C7-C8-O9-H22 41°; C7-C8-N10-C11 -84°; hydrogen bond O9-H···O6 1.98 Å | 0.37 |
| 3 | C3-C4-C5-O6 0°; C4-C5-C7-C8 114°; C5-C7-C8-O9 178°; C7-C8-O9-H22 -178°; C7-C8-N10-C11 177°; hydrogen bond O9-H···O13 2.03 Å; hydrogen bond N10-H···O6 2.11 Å | 0.52 |
| 4 | C3-C4-C5-O6 -136°; C4-C5-C7-C8 152°; C5-C7-C8-O9 59°; C7-C8-O9-H22 -45°; C7-C8-N10-C11 -72°; hydrogen bond O9-H···O6 1.93 Å | 0.84 |

**CC#CCC(=O)C[C@H](O)OC(C)=O**

| conformer | shape | relative energy (kcal/mol) |
| --- | --- | --- |
| 1 | C3-C4-C5-O6 -121°; C4-C5-C7-C8 -163°; C5-C7-C8-O9 -173°; C7-C8-O9-H22 173°; C7-C8-O10-C11 -173°; hydrogen bond O9-H···O13 2.17 Å | 0.00 |
| 2 | C3-C4-C5-O6 132°; C4-C5-C7-C8 -44°; C5-C7-C8-O9 -58°; C7-C8-O9-H22 174°; C7-C8-O10-C11 -177°; hydrogen bond O9-H···O13 2.14 Å | 0.24 |
| 3 | C3-C4-C5-O6 -139°; C4-C5-C7-C8 156°; C5-C7-C8-O9 57°; C7-C8-O9-H22 -49°; C7-C8-O10-C11 -81°; hydrogen bond O9-H···O6 1.95 Å | 0.91 |
| 4 | C3-C4-C5-O6 121°; C4-C5-C7-C8 -87°; C5-C7-C8-O9 58°; C7-C8-O9-H22 173°; C7-C8-O10-C11 -176°; hydrogen bond O9-H···O13 2.10 Å | 1.13 |
| 5 | C3-C4-C5-O6 -4°; C4-C5-C7-C8 140°; C5-C7-C8-O9 60°; C7-C8-O9-H22 -45°; C7-C8-O10-C11 -81°; hydrogen bond O9-H···O6 1.94 Å | 1.81 |